**Interaction energies, computed (gas phase, molecules kept rigid in the shapes that they have in contact, zero with the same shapes far apart, machine-learned potential, ±0.1 kcal/mol)**

C1=CC1[C@@H]1CO1 and O=c1cccc[nH]1, O···H:

distance (Å)	energy (kcal/mol)
1.43	-3.9
1.63	-10.1
1.83	-11.5
2.03	-10.8
2.23	-9.4
2.53	-7.1
2.83	-5.3
3.33	-3.2
3.83	-2.0
4.83	-0.9
5.83	-0.5
7.83	-0.2

CS and ClC(Cl)Cl, S···Cl:

distance (Å)	energy (kcal/mol)
3.52	-2.7
3.72	-4.1
3.92	-4.5
4.12	-4.3
4.32	-3.8
4.62	-3.0
4.92	-2.3
5.42	-1.4
5.92	-0.8
6.92	-0.3
7.92	-0.1
9.92	0.0

[SiH3]c1cc[nH]n1 and O, N···H:

distance (Å)	energy (kcal/mol)
1.66	-2.5
1.86	-7.7
2.06	-8.8
2.26	-8.2
2.46	-7.1
2.76	-5.3
3.06	-3.8
3.56	-2.3
4.06	-1.4
5.06	-0.6
6.06	-0.3
8.06	-0.1

CC(C)CCCl and ClC(Cl)Cl, Cl···H:

distance (Å)	energy (kcal/mol)
2.18	-2.6
2.38	-4.4
2.58	-4.8
2.78	-4.5
2.98	-4.0
3.28	-3.2
3.58	-2.4
4.08	-1.5
4.58	-0.9
5.58	-0.4
6.58	-0.2
8.58	0.0

C=C=CC=C and Nc1ccccc1, C···C:

distance (Å)	energy (kcal/mol)
3.07	-1.9
3.27	-3.6
3.47	-4.1
3.67	-3.8
3.87	-3.4
4.17	-2.6
4.47	-1.9
4.97	-1.2
5.47	-0.7
6.47	-0.3
7.47	-0.1
9.47	0.0

C=CC(=O)CS and CNC(C)=O, S···O:

distance (Å)	energy (kcal/mol)
2.94	-4.6
3.14	-8.0
3.34	-8.8
3.54	-8.3
3.74	-7.4
4.04	-5.8
4.34	-4.4
4.84	-2.8
5.34	-1.7
6.34	-0.7
7.34	-0.3
9.34	-0.1